**Electron affinities of radicals (calculated, gas phase, 298.15 K, machine-learned potential, ±0.02 eV)**

{"radical": "N[N]C1CCCCCC1", "anion": "N[N-]C1CCCCCC1", "electron_affinity_ev": 0.179}
{"radical": "[NH]c1cc(O)ccn1", "anion": "[NH-]c1cc(O)ccn1", "electron_affinity_ev": 2.087}
{"radical": "Nc1cc([O])ccn1", "anion": "Nc1cc([O-])ccn1", "electron_affinity_ev": 2.882}